Calculated conformers of c1cc(-c2ccncc2)cc(-c2ccco2)c1 (isolated molecules, atoms numbered as in the SMILES, hydrogens last, ±0.4 kJ/mol)

conformer: shape | ΔE (kJ/mol)
1: C2-C3-C4-C5 143°; C10-C11-C12-C13 180° | 0.00
2: C2-C3-C4-C5 141°; C10-C11-C12-C13 -5° | 0.28